Calculated geometry and vibrations of Brc1cnsc1CSc1ccc[nH]1, C8H7BrN2S2 (isolated molecules, Å, at the energy minimum):

20
C8H7BrN2S2
Br -1.00 2.32 1.02
H -0.07 -1.85 -0.84
S -0.40 0.45 -2.84
H 1.62 2.02 -0.14
H 1.88 -0.28 2.52
N -2.01 0.54 -2.50
C -2.18 1.12 -1.33
C 1.17 -0.81 1.91
H -0.32 -1.66 3.35
N 0.14 -1.65 0.12
C -0.99 1.51 -0.66
H -1.48 -2.63 1.10
C 0.02 -1.52 2.33
H 2.14 1.78 -1.82
C 0.13 1.20 -1.39
S 2.35 -0.24 -0.61
H -3.18 1.26 -0.94
C -0.59 -2.03 1.21
C 1.22 -0.90 0.53
C 1.55 1.36 -1.01

Vibrational wavenumbers, cm⁻¹: 18, 36, 64, 75, 120, 160, 192, 276, 292, 307, 348, 376, 486, 522, 528, 601, 628, 648, 661, 695, 737, 742, 784, 823, 860, 888, 891, 901, 935, 949, 1048, 1098, 1128, 1136, 1194, 1220, 1248, 1258, 1273, 1328, 1426, 1442, 1449, 1468, 1471, 1558, 1573, 3067, 3128, 3213, 3251, 3262, 3275, 3657
Zero-point energy: 363 kJ/mol
Entropy at 298.15 K (vibrations below 60 cm^-1 counted as 60): 473.1 J/(mol K)
Rotational constants (GHz): 0.544, 0.483, 0.362